# Heats of reaction, computed (gas phase, 298.15 K, ±0.6 kcal/mol)

{"reaction": "COCC(F)F + ClCl ⇌ FC(F)COCCl + Cl", "delta_h_kcal_per_mol": -31.7, "gibbs_energy_of_reaction_kcal_per_mol": -31.0, "log10_k": 22.7}
{"reaction": "COCC(F)F + C ⇌ CCOC + FCF", "delta_h_kcal_per_mol": 6.2, "gibbs_energy_of_reaction_kcal_per_mol": 4.7, "log10_k": -3.5}
{"reaction": "COCC(F)F + C ⇌ CC(F)F + COC", "delta_h_kcal_per_mol": 1.9, "gibbs_energy_of_reaction_kcal_per_mol": 0.6, "log10_k": -0.4}
{"reaction": "COCC(F)F + ClCl ⇌ COCC(F)(F)Cl + Cl", "delta_h_kcal_per_mol": -29.0, "gibbs_energy_of_reaction_kcal_per_mol": -28.0, "log10_k": 20.5}
{"reaction": "C#CC=CCC(F)(F)F + [H][H] ⇌ C=CC=CCC(F)(F)F", "delta_h_kcal_per_mol": -42.3, "gibbs_energy_of_reaction_kcal_per_mol": -33.6, "log10_k": 24.6}
{"reaction": "C#CC=CCC(F)(F)F + Cl ⇌ C#CC(Cl)CCC(F)(F)F", "delta_h_kcal_per_mol": -9.9, "gibbs_energy_of_reaction_kcal_per_mol": 0.9, "log10_k": -0.6}
{"reaction": "C#CC=CCC(F)(F)F + Cl ⇌ C#CCC(Cl)CC(F)(F)F", "delta_h_kcal_per_mol": -10.8, "gibbs_energy_of_reaction_kcal_per_mol": 0.2, "log10_k": -0.2}
{"reaction": "C#CC=CCC(F)(F)F + Br ⇌ C#CCC(Br)CC(F)(F)F", "delta_h_kcal_per_mol": -12.6, "gibbs_energy_of_reaction_kcal_per_mol": -1.5, "log10_k": 1.1}
{"reaction": "C#CC=CCC(F)(F)F + C ⇌ C#CC=CCC + FC(F)F", "delta_h_kcal_per_mol": 8.9, "gibbs_energy_of_reaction_kcal_per_mol": 7.0, "log10_k": -5.1}
{"reaction": "C#CC=CCC(F)(F)F + BrBr ⇌ C#CC(Br)C(Br)CC(F)(F)F", "delta_h_kcal_per_mol": -20.5, "gibbs_energy_of_reaction_kcal_per_mol": -8.8, "log10_k": 6.5}
{"reaction": "C#CC=CCC(F)(F)F + [H][H] ⇌ C#CCCCC(F)(F)F", "delta_h_kcal_per_mol": -27.6, "gibbs_energy_of_reaction_kcal_per_mol": -18.9, "log10_k": 13.8}
{"reaction": "C#CC=CCC(F)(F)F + C=CC=C ⇌ C#CC1CC=CCC1CC(F)(F)F", "delta_h_kcal_per_mol": -37.4, "gibbs_energy_of_reaction_kcal_per_mol": -22.2, "log10_k": 16.3}
{"reaction": "Sc1ccnc(S)c1 + O[N+](=O)[O-] ⇌ O=[N+]([O-])c1cnc(S)cc1S + O", "delta_h_kcal_per_mol": -25.9, "gibbs_energy_of_reaction_kcal_per_mol": -24.1, "log10_k": 17.7}
{"reaction": "Sc1ccnc(S)c1 + ClCl ⇌ Sc1ccnc(S)c1Cl + Cl", "delta_h_kcal_per_mol": -28.6, "gibbs_energy_of_reaction_kcal_per_mol": -27.7, "log10_k": 20.3}
{"reaction": "Sc1ccnc(S)c1 + O[N+](=O)[O-] ⇌ O=[N+]([O-])c1c(S)ccnc1S + O", "delta_h_kcal_per_mol": -23.3, "gibbs_energy_of_reaction_kcal_per_mol": -21.2, "log10_k": 15.6}
{"reaction": "Sc1ccnc(S)c1 + ClCl ⇌ Sc1cc(S)nc(Cl)c1 + Cl", "delta_h_kcal_per_mol": -30.2, "gibbs_energy_of_reaction_kcal_per_mol": -29.8, "log10_k": 21.8}
{"reaction": "CC#CCC(O)O + C ⇌ C#CC + CCC(O)O", "delta_h_kcal_per_mol": 6.2, "gibbs_energy_of_reaction_kcal_per_mol": 5.9, "log10_k": -4.3}
{"reaction": "CC#CCC(O)O + [H][H] ⇌ CC=CCC(O)O", "delta_h_kcal_per_mol": -39.2, "gibbs_energy_of_reaction_kcal_per_mol": -29.5, "log10_k": 21.6}
{"reaction": "CC#CCC(O)O + C ⇌ CC#CC + CC(O)O", "delta_h_kcal_per_mol": 2.2, "gibbs_energy_of_reaction_kcal_per_mol": 1.2, "log10_k": -0.8}
{"reaction": "CC#CCC(O)O ⇌ CC#CC=CO + O", "delta_h_kcal_per_mol": 10.2, "gibbs_energy_of_reaction_kcal_per_mol": -0.9, "log10_k": 0.7}
{"reaction": "CC#CCC(O)O ⇌ CC#CCC(=O)O + [H][H]", "delta_h_kcal_per_mol": 4.6, "gibbs_energy_of_reaction_kcal_per_mol": -4.3, "log10_k": 3.1}
{"reaction": "CC#CCC(O)O + ClCl ⇌ OC(O)CC#CCCl + Cl", "delta_h_kcal_per_mol": -24.3, "gibbs_energy_of_reaction_kcal_per_mol": -23.4, "log10_k": 17.2}
{"reaction": "CC#CCC(O)O + ClCl ⇌ CC#CCC(O)(O)Cl + Cl", "delta_h_kcal_per_mol": -34.0, "gibbs_energy_of_reaction_kcal_per_mol": -33.4, "log10_k": 24.5}